## Computed conformers (gas phase, atoms numbered as in the SMILES, hydrogens last, machine-learned potential, ±0.004 eV)

### FC(F)(F)O[C@@H]1O[C@H]1C1CCC1

| conformer | shape | ΔE (eV) |
| --- | --- | --- |
| 1 | F1-C2-O5-C6 -63°; C2-O5-C6-O7 -95°; O7-C8-C9-C10 -64° | 0.000 |
| 2 | F1-C2-O5-C6 57°; C2-O5-C6-O7 -93°; O7-C8-C9-C10 -85° | 0.034 |
| 3 | F1-C2-O5-C6 -61°; C2-O5-C6-O7 164°; O7-C8-C9-C10 41° | 0.046 |
| 4 | F1-C2-O5-C6 177°; C2-O5-C6-O7 -94°; O7-C8-C9-C10 154° | 0.056 |
| 5 | F1-C2-O5-C6 57°; C2-O5-C6-O7 -95°; O7-C8-C9-C10 -85° | 0.059 |

### O=S(=O)(Nc1cccnc1)c1nnon1

| conformer | shape | ΔE (eV) |
| --- | --- | --- |
| 1 | O1-S2-N4-C5 -52°; S2-N4-C5-C6 63°; O1-S2-C11-N12 167° | 0.000 |
| 2 | O1-S2-N4-C5 178°; S2-N4-C5-C6 64°; O1-S2-C11-N12 90° | 0.022 |
| 3 | O1-S2-N4-C5 -179°; S2-N4-C5-C6 115°; O1-S2-C11-N12 -87° | 0.053 |
| 4 | O1-S2-N4-C5 -179°; S2-N4-C5-C6 -117°; O1-S2-C11-N12 81° | 0.054 |

### C[Si](C)(C)/C=C/CN

| conformer | shape | ΔE (eV) |
| --- | --- | --- |
| 1 | C1-Si2-C5-C6 123°; C5-C6-C7-N8 128°; C6-C7-N8-H22 -67° | 0.000 |
| 2 | C1-Si2-C5-C6 60°; C5-C6-C7-N8 0°; C6-C7-N8-H22 -59° | 0.028 |
| 3 | C1-Si2-C5-C6 178°; C5-C6-C7-N8 126°; C6-C7-N8-H22 -67° | 0.049 |
| 4 | C1-Si2-C5-C6 174°; C5-C6-C7-N8 121°; C6-C7-N8-H22 -52° | 0.051 |
| 5 | C1-Si2-C5-C6 -61°; C5-C6-C7-N8 4°; C6-C7-N8-H22 65° | 0.056 |

### C[Si](C)(C)/C=C\CN

| conformer | shape | ΔE (eV) |
| --- | --- | --- |
| 1 | C1-Si2-C5-C6 65°; C5-C6-C7-N8 111°; C6-C7-N8-H22 64° | 0.000 |
| 2 | C1-Si2-C5-C6 65°; C5-C6-C7-N8 121°; C6-C7-N8-H22 -65° | 0.001 |
| 3 | C1-Si2-C5-C6 90°; C5-C6-C7-N8 -47°; C6-C7-N8-H22 -60° | 0.050 |
| 4 | C1-Si2-C5-C6 -179°; C5-C6-C7-N8 118°; C6-C7-N8-H22 169° | 0.065 |